Binding of pairs of molecules, calculated (isolated molecules, best geometry found, against the relaxed molecules far apart, ±0.1 kcal/mol):

pair,binding energy (kcal/mol)
CSBCC=O with O (water),6.3
[SH-] (hydrosulfide) with C=C (ethylene),4.7
Cl (hydrogen chloride) with CC(=O)O (acetic acid),6.4
O=C=CCC=O with C1CO1 (ethylene oxide),6.6
CC#C/C=N/N with CC=O (acetaldehyde),5.8
S (hydrogen sulfide) with c1cc[nH]c1 (pyrrole),3.9

16
CSBCC=O and O, binding energy 6.3 kcal/mol
C -2.5475 -1.5206 0.6316
S -0.7510 -1.2809 0.5949
B -0.5699 0.4716 0.6166
C 0.8613 1.1397 0.5620
C 1.9923 0.1758 0.6562
O 2.5512 -0.3236 -0.2983
H -2.7380 -2.5313 0.9800
H -2.9519 -1.4007 -0.3685
H -3.0050 -0.8074 1.3088
H -1.5408 1.1569 0.6763
H 0.9091 1.6794 -0.3880
H 0.9233 1.8685 1.3741
H 2.3051 -0.1142 1.6735
O 1.2119 0.7178 -2.5910
H 1.7827 0.2449 -1.9696
H 1.5671 0.5239 -3.4585

8
[SH-] and C=C, binding energy 4.7 kcal/mol
S -1.2204 -1.7401 -2.2620
H -0.3975 -2.7173 -1.8490
C 0.8618 1.0464 0.6885
C -0.3242 0.4386 0.6821
H 1.5507 0.9162 -0.1350
H 1.1770 1.6848 1.5050
H -1.0102 0.5737 1.5103
H -0.6372 -0.2023 -0.1399

10
Cl and CC(=O)O, binding energy 6.4 kcal/mol
Cl 2.3186 -2.1981 -0.6793
H 1.8932 -0.9759 -0.6357
C -0.9233 -0.4564 0.3766
C -0.0815 0.7108 -0.0244
O 1.0467 0.6614 -0.4581
O -0.7199 1.8776 0.1420
H -0.3604 -1.3761 0.2679
H -1.2490 -0.3297 1.4064
H -1.8127 -0.4840 -0.2496
H -0.1118 2.5704 -0.1458